Calculated geometry (gas phase, Å, at the energy minimum)

17
C6H9NO
H 0.6786 -0.7331 3.2160
H -1.3459 0.5328 -2.5303
H 0.3967 2.9677 -1.7163
C -0.1288 -1.6245 1.4567
C -0.1343 -0.0628 -0.2019
O -1.1369 -2.2186 1.1506
H 1.5071 0.7601 -1.3337
H -0.0790 -2.3320 3.4668
N 0.5861 -0.8001 0.5486
H -1.0967 2.3769 -0.8556
C -0.2463 2.1360 -1.4756
C -0.3951 1.0408 -2.4730
H 1.5140 -2.1756 2.6792
C 0.5286 -1.7288 2.8009
H -1.2255 -0.0590 -0.1004
H 0.1432 1.1146 -3.4042
C 0.4343 0.8059 -1.2279

Structure: CC(=O)/N=C/C1CC1